Bond lengths and angles, computed (gas phase, atoms numbered as in the SMILES, hydrogens last)

C#Cc1[nH]nnc1C(=O)O[C@@H]1C[C@@H](NN)[C@@H](F)C[C@@]1(CO)SC

{"bond": "C1#C2", "length_angstrom": 1.206}
{"bond": "C2-C3", "length_angstrom": 1.413}
{"bond": "C3:N4", "length_angstrom": 1.352}
{"bond": "N4:N5", "length_angstrom": 1.342}
{"bond": "N5:N6", "length_angstrom": 1.295}
{"bond": "N6:C7", "length_angstrom": 1.362}
{"bond": "C7-C8", "length_angstrom": 1.473}
{"bond": "C8=O9", "length_angstrom": 1.206}
{"bond": "C8-O10", "length_angstrom": 1.335}
{"bond": "O10-C11", "length_angstrom": 1.460}
{"bond": "C11-C12", "length_angstrom": 1.516}
{"bond": "C12-C13", "length_angstrom": 1.524}
{"bond": "C13-N14", "length_angstrom": 1.456}
{"bond": "N14-N15", "length_angstrom": 1.422}
{"bond": "C13-C16", "length_angstrom": 1.527}
{"bond": "C16-F17", "length_angstrom": 1.394}
{"bond": "C16-C18", "length_angstrom": 1.519}
{"bond": "C18-C19", "length_angstrom": 1.536}
{"bond": "C19-C20", "length_angstrom": 1.536}
{"bond": "C20-O21", "length_angstrom": 1.407}
{"bond": "C19-S22", "length_angstrom": 1.830}
{"bond": "S22-C23", "length_angstrom": 1.806}
{"bond": "C7:C3", "length_angstrom": 1.384}
{"bond": "C19-C11", "length_angstrom": 1.532}

{"angle": "C1-C2-C3", "value_degrees": 177.4}
{"angle": "C2-C3-N4", "value_degrees": 122.4}
{"angle": "C2-C3-C7", "value_degrees": 134.5}
{"angle": "N4-C3-C7", "value_degrees": 103.1}
{"angle": "C3-N4-N5", "value_degrees": 111.8}
{"angle": "N4-N5-N6", "value_degrees": 107.4}
{"angle": "N5-N6-C7", "value_degrees": 109.1}
{"angle": "N6-C7-C8", "value_degrees": 121.3}
{"angle": "N6-C7-C3", "value_degrees": 108.7}
{"angle": "C8-C7-C3", "value_degrees": 130.0}
{"angle": "C7-C8-O9", "value_degrees": 123.8}
{"angle": "C7-C8-O10", "value_degrees": 110.6}
{"angle": "O9-C8-O10", "value_degrees": 125.6}
{"angle": "C8-O10-C11", "value_degrees": 118.1}

C#Cc1[nH]nnc1C(=O)O[C@@H]1C[C@@H](NN)[C@H](F)C[C@@]1(CO)SC

{"bond": "C1#C2", "length_angstrom": 1.205}
{"bond": "C2-C3", "length_angstrom": 1.412}
{"bond": "C3:N4", "length_angstrom": 1.351}
{"bond": "N4:N5", "length_angstrom": 1.341}
{"bond": "N5:N6", "length_angstrom": 1.297}
{"bond": "N6:C7", "length_angstrom": 1.362}
{"bond": "C7-C8", "length_angstrom": 1.472}
{"bond": "C8=O9", "length_angstrom": 1.206}
{"bond": "C8-O10", "length_angstrom": 1.335}
{"bond": "O10-C11", "length_angstrom": 1.442}
{"bond": "C11-C12", "length_angstrom": 1.522}
{"bond": "C12-C13", "length_angstrom": 1.522}
{"bond": "C13-N14", "length_angstrom": 1.459}
{"bond": "N14-N15", "length_angstrom": 1.422}
{"bond": "C13-C16", "length_angstrom": 1.522}
{"bond": "C16-F17", "length_angstrom": 1.396}
{"bond": "C16-C18", "length_angstrom": 1.517}
{"bond": "C18-C19", "length_angstrom": 1.538}
{"bond": "C19-C20", "length_angstrom": 1.533}
{"bond": "C20-O21", "length_angstrom": 1.413}
{"bond": "C19-S22", "length_angstrom": 1.836}
{"bond": "S22-C23", "length_angstrom": 1.809}
{"bond": "C7:C3", "length_angstrom": 1.382}
{"bond": "C19-C11", "length_angstrom": 1.528}

{"angle": "C1-C2-C3", "value_degrees": 179.0}
{"angle": "C2-C3-N4", "value_degrees": 123.3}
{"angle": "C2-C3-C7", "value_degrees": 133.6}
{"angle": "N4-C3-C7", "value_degrees": 103.0}
{"angle": "C3-N4-N5", "value_degrees": 111.9}
{"angle": "N4-N5-N6", "value_degrees": 107.2}
{"angle": "N5-N6-C7", "value_degrees": 109.1}
{"angle": "N6-C7-C8", "value_degrees": 124.1}
{"angle": "N6-C7-C3", "value_degrees": 108.8}
{"angle": "C8-C7-C3", "value_degrees": 127.1}
{"angle": "C7-C8-O9", "value_degrees": 123.2}
{"angle": "C7-C8-O10", "value_degrees": 111.4}
{"angle": "O9-C8-O10", "value_degrees": 125.4}
{"angle": "C8-O10-C11", "value_degrees": 115.5}

C#Cc1c(Br)cc(C(F)(F)F)c(C(F)F)c1N(C)C

{"bond": "C1#C2", "length_angstrom": 1.206}
{"bond": "C2-C3", "length_angstrom": 1.427}
{"bond": "C3:C4", "length_angstrom": 1.400}
{"bond": "C4-Br5", "length_angstrom": 1.879}
{"bond": "C4:C6", "length_angstrom": 1.384}
{"bond": "C6:C7", "length_angstrom": 1.387}
{"bond": "C7-C8", "length_angstrom": 1.509}
{"bond": "C8-F9", "length_angstrom": 1.332}
{"bond": "C8-F10", "length_angstrom": 1.340}
{"bond": "C8-F11", "length_angstrom": 1.340}
{"bond": "C7:C12", "length_angstrom": 1.399}
{"bond": "C12-C13", "length_angstrom": 1.512}
{"bond": "C13-F14", "length_angstrom": 1.357}
{"bond": "C13-F15", "length_angstrom": 1.357}
{"bond": "C12:C16", "length_angstrom": 1.400}
{"bond": "C16-N17", "length_angstrom": 1.417}
{"bond": "N17-C18", "length_angstrom": 1.453}
{"bond": "N17-C19", "length_angstrom": 1.454}
{"bond": "C16:C3", "length_angstrom": 1.412}

{"angle": "C1-C2-C3", "value_degrees": 178.2}
{"angle": "C2-C3-C4", "value_degrees": 120.1}
{"angle": "C2-C3-C16", "value_degrees": 120.9}
{"angle": "C4-C3-C16", "value_degrees": 118.9}
{"angle": "C3-C4-Br5", "value_degrees": 120.6}
{"angle": "C3-C4-C6", "value_degrees": 121.3}
{"angle": "Br5-C4-C6", "value_degrees": 118.1}
{"angle": "C4-C6-C7", "value_degrees": 119.5}
{"angle": "C6-C7-C8", "value_degrees": 117.8}
{"angle": "C6-C7-C12", "value_degrees": 120.8}
{"angle": "C8-C7-C12", "value_degrees": 121.4}
{"angle": "C7-C8-F9", "value_degrees": 112.1}
{"angle": "C7-C8-F10", "value_degrees": 111.7}
{"angle": "C7-C8-F11", "value_degrees": 111.7}

C#Cc1c(Br)ncc2cc(C)c(NC(C)=O)c(S(N)(=O)=O)c12

{"bond": "C1#C2", "length_angstrom": 1.208}
{"bond": "C2-C3", "length_angstrom": 1.425}
{"bond": "C3:C4", "length_angstrom": 1.394}
{"bond": "C4-Br5", "length_angstrom": 1.885}
{"bond": "C4:N6", "length_angstrom": 1.338}
{"bond": "N6:C7", "length_angstrom": 1.310}
{"bond": "C7:C8", "length_angstrom": 1.410}
{"bond": "C8:C9", "length_angstrom": 1.411}
{"bond": "C9:C10", "length_angstrom": 1.362}
{"bond": "C10-C11", "length_angstrom": 1.500}
{"bond": "C10:C12", "length_angstrom": 1.427}
{"bond": "C12-N13", "length_angstrom": 1.404}
{"bond": "N13-C14", "length_angstrom": 1.366}
{"bond": "C14-C15", "length_angstrom": 1.501}
{"bond": "C14=O16", "length_angstrom": 1.218}
{"bond": "C12:C17", "length_angstrom": 1.393}
{"bond": "C17-S18", "length_angstrom": 1.805}
{"bond": "S18-N19", "length_angstrom": 1.617}
{"bond": "S18=O20", "length_angstrom": 1.426}
{"bond": "S18=O21", "length_angstrom": 1.423}
{"bond": "C17:C22", "length_angstrom": 1.442}
{"bond": "C22:C3", "length_angstrom": 1.438}
{"bond": "C22:C8", "length_angstrom": 1.416}

{"angle": "C1-C2-C3", "value_degrees": 171.5}
{"angle": "C2-C3-C4", "value_degrees": 116.8}
{"angle": "C2-C3-C22", "value_degrees": 125.2}
{"angle": "C4-C3-C22", "value_degrees": 117.7}
{"angle": "C3-C4-Br5", "value_degrees": 120.5}
{"angle": "C3-C4-N6", "value_degrees": 125.9}
{"angle": "Br5-C4-N6", "value_degrees": 113.6}
{"angle": "C4-N6-C7", "value_degrees": 116.4}
{"angle": "N6-C7-C8", "value_degrees": 124.2}
{"angle": "C7-C8-C9", "value_degrees": 118.8}
{"angle": "C7-C8-C22", "value_degrees": 119.8}
{"angle": "C9-C8-C22", "value_degrees": 121.4}
{"angle": "C8-C9-C10", "value_degrees": 121.2}
{"angle": "C9-C10-C11", "value_degrees": 121.3}